## Conformers (computed, gas phase, atoms numbered as in the SMILES, hydrogens last, ±0.4 kJ/mol)

### O=C(O)C[N@]1C[C@@H]1Cl

conformer	shape	energy above the lowest (kJ/mol)
1	O1-C2-O3-H9 -1°; O1-C2-C4-N5 -7°; C2-C4-N5-C6 153°	0.00
2	O1-C2-O3-H9 1°; O1-C2-C4-N5 19°; C2-C4-N5-C6 -77°	0.04
3	O1-C2-O3-H9 -179°; O1-C2-C4-N5 165°; C2-C4-N5-C6 -107°; hydrogen bond O3-H···N5 1.96 Å	0.56
4	O1-C2-O3-H9 1°; O1-C2-C4-N5 -142°; C2-C4-N5-C6 -89°	3.25

### C#CN(c1ccccc1)S(=O)(=O)c1cncc(CCO)c1

conformer	shape	energy above the lowest (kJ/mol)
1	C2-N3-C4-C5 -29°; C2-N3-S10-O11 -162°; N3-S10-C13-C14 -83°; C16-C17-C18-C19 111°; C17-C18-C19-O20 -62°	0.00
2	C2-N3-C4-C5 147°; C2-N3-S10-O11 -40°; N3-S10-C13-C14 -91°; C16-C17-C18-C19 -94°; C17-C18-C19-O20 64°	5.43
3	C2-N3-C4-C5 36°; C2-N3-S10-O11 173°; N3-S10-C13-C14 -88°; C16-C17-C18-C19 -93°; C17-C18-C19-O20 64°	5.90
4	C2-N3-C4-C5 -29°; C2-N3-S10-O11 -156°; N3-S10-C13-C14 105°; C16-C17-C18-C19 -103°; C17-C18-C19-O20 60°	6.87
5	C2-N3-C4-C5 -144°; C2-N3-S10-O11 40°; N3-S10-C13-C14 -89°; C16-C17-C18-C19 167°; C17-C18-C19-O20 -175°	13.19

### C=C(C)C#CCC(F)(F)F

conformer	shape	energy above the lowest (kJ/mol)
1	C5-C6-C7-F8 60°	0.00
2	C5-C6-C7-F8 60°	0.42

### COC(=O)BCC(=O)O

conformer	shape	energy above the lowest (kJ/mol)
1	C1-O2-C3-O4 4°; O2-C3-B5-C6 99°; C3-B5-C6-C7 10°; B5-C6-C7-O8 -59°; C6-C7-O9-H16 -177°	0.00
2	C1-O2-C3-O4 1°; O2-C3-B5-C6 86°; C3-B5-C6-C7 -33°; B5-C6-C7-O8 -111°; C6-C7-O9-H16 -178°	2.00
3	C1-O2-C3-O4 -1°; O2-C3-B5-C6 94°; C3-B5-C6-C7 170°; B5-C6-C7-O8 -100°; C6-C7-O9-H16 -177°	2.34
4	C1-O2-C3-O4 0°; O2-C3-B5-C6 -179°; C3-B5-C6-C7 178°; B5-C6-C7-O8 -93°; C6-C7-O9-H16 -177°	9.82

### CC(C)(C)[C@H]1C[C@H](C(F)F)[C@H](C(=O)Nc2cnco2)CCO1

conformer	shape	energy above the lowest (kJ/mol)
1	C1-C2-C5-C6 54°; C6-C7-C8-F9 68°; C7-C11-C12-O13 -89°; C11-C12-N14-C15 -177°; C12-N14-C15-C16 -1°	0.00
2	C1-C2-C5-C6 178°; C6-C7-C8-F9 69°; C7-C11-C12-O13 -40°; C11-C12-N14-C15 -11°; C12-N14-C15-C16 97°	9.13
3	C1-C2-C5-C6 -69°; C6-C7-C8-F9 171°; C7-C11-C12-O13 -118°; C11-C12-N14-C15 -179°; C12-N14-C15-C16 1°	14.36
4	C1-C2-C5-C6 -62°; C6-C7-C8-F9 -52°; C7-C11-C12-O13 88°; C11-C12-N14-C15 176°; C12-N14-C15-C16 2°	16.43
5	C1-C2-C5-C6 53°; C6-C7-C8-F9 46°; C7-C11-C12-O13 -10°; C11-C12-N14-C15 -180°; C12-N14-C15-C16 -1°	22.65

### CC(C)(C)[C@H]1C[C@H](C(F)F)[C@@H](C(=O)Nc2cnco2)CCO1

conformer	shape	energy above the lowest (kJ/mol)
1	C1-C2-C5-C6 -178°; C6-C7-C8-F9 56°; C7-C11-C12-O13 66°; C11-C12-N14-C15 177°; C12-N14-C15-C16 2°	0.00
2	C1-C2-C5-C6 -178°; C6-C7-C8-F9 56°; C7-C11-C12-O13 50°; C11-C12-N14-C15 -176°; C12-N14-C15-C16 -1°	0.58
3	C1-C2-C5-C6 -57°; C6-C7-C8-F9 -63°; C7-C11-C12-O13 51°; C11-C12-N14-C15 -180°; C12-N14-C15-C16 4°	1.03
4	C1-C2-C5-C6 52°; C6-C7-C8-F9 50°; C7-C11-C12-O13 59°; C11-C12-N14-C15 180°; C12-N14-C15-C16 3°	2.00
5	C1-C2-C5-C6 63°; C6-C7-C8-F9 179°; C7-C11-C12-O13 -135°; C11-C12-N14-C15 175°; C12-N14-C15-C16 3°; hydrogen bond N14-H···O22 2.01 Å	3.27